Deprotonation enthalpies, calculated (gas phase, 298.15 K, from a machine-learned potential, ±2 kJ/mol)

CC(=O)Nc1c[nH]c(OC(C)=O)n1:

| ion formed | atom | deprotonation enthalpy (kJ/mol) |
| --- | --- | --- |
| CC(=O)Nc1c[n-]c(OC(C)=O)n1 | N | 1415.4 |
| [CH2-]C(=O)Oc1nc(NC(C)=O)c[nH]1 | C | 1466.6 |
| CC(=O)[N-]c1c[nH]c(OC(C)=O)n1 | N | 1476.8 |
| [CH2-]C(=O)Nc1c[nH]c(OC(C)=O)n1 | C | 1557.1 |

C#Cc1cc(C(C)C)on1:

| ion formed | atom | deprotonation enthalpy (kJ/mol) |
| --- | --- | --- |
| [C-]#Cc1cc(C(C)C)on1 | C | 1533.5 |